## Computed conformers of O=[N+]([O-])CC#CCS (isolated molecules, atoms numbered as in the SMILES, hydrogens last, from a machine-learned potential, ±0.4 kJ/mol)

conformer,shape,energy above the lowest (kJ/mol)
1,O1-N2-C4-C5 -90°; C6-C7-S8-H13 61°,0.00
2,O1-N2-C4-C5 87°; C6-C7-S8-H13 62°,0.55
3,O1-N2-C4-C5 -81°; C6-C7-S8-H13 60°,0.56
4,O1-N2-C4-C5 88°; C6-C7-S8-H13 178°,3.67